Enthalpies of homolysis of CS(=O)(=O)c1cc(C#N)on1 (calculated, isolated molecules, 298.15 K, from a machine-learned potential, ±2 kJ/mol):

bond	radicals formed	enthalpy of homolysis (kJ/mol)
C-S	methyl radical, [CH3] + N#Cc1cc([S](=O)=O)no1	321
C-S	C[S](=O)=O + N#Cc1c[c]no1	338
C-H	[CH2]S(=O)(=O)c1cc(C#N)on1 + hydrogen atom, [H]	441
C-H	CS(=O)(=O)c1[c]c(C#N)on1 + hydrogen atom, [H]	521
C-C	CS(=O)(=O)c1c[c]on1 + [C]#N	557